Computed dissociation curves of C#C[C@@H]1C=CC1 and Fc1ccccc1 (fluorobenzene), C···C (gas phase, molecules kept rigid in the shapes that they have in contact, zero with the same shapes far apart, ±0.004 eV)

distance (Å): interaction energy (eV)
3.03: -0.084
3.23: -0.147
3.43: -0.161
3.63: -0.153
3.83: -0.135
4.13: -0.105
4.43: -0.080
4.93: -0.049
5.43: -0.030
6.43: -0.013
7.43: -0.007
9.43: -0.002